Geometry (calculated, isolated molecules, Å, at the energy minimum):

CC(=O)C/C=[O+]\[O-], C4H6O3:

13
CC(=O)C/C=[O+]\[O-]
H 1.026 -0.765 -2.017
C 0.427 -0.495 0.726
O -1.623 -0.780 -0.441
C -0.261 0.165 1.844
O -0.283 1.969 0.545
C 0.204 -0.077 -1.815
H 1.355 0.048 0.529
H -0.535 -0.274 2.791
C -0.465 -0.453 -0.528
H 0.642 -1.533 0.974
H 0.618 0.924 -1.716
O -0.590 1.384 1.735
H -0.515 -0.112 -2.627

Rotational constants (GHz): 4.373, 2.139, 1.900

CN[C@@H]1CCOC1, C5H11NO:

18
CN[C@@H]1CCOC1
C 0.067 0.447 1.206
H 1.647 -2.229 -0.556
C 0.574 -2.249 -0.327
H 0.129 -3.112 -0.817
N -0.124 -1.043 -0.744
H -1.381 1.971 1.867
C -0.062 1.399 -0.995
H 0.847 0.986 1.742
H -0.143 -1.008 -1.755
H 1.590 0.129 -0.325
H -0.755 1.060 -1.772
C 0.496 0.177 -0.241
H -0.165 -0.471 1.741
H 0.466 -2.387 0.748
O -0.748 2.210 -0.052
H 0.714 2.009 -1.453
H -2.015 0.762 0.723
C -1.138 1.350 1.009

Rotational constants (GHz): 5.625, 1.857, 1.596

CN(C)[C@@H]1CC[C@@H]2CC[C@H]21, C9H17N:

27
CN(C)[C@@H]1CC[C@@H]2CC[C@H]21
H -1.780 -1.421 0.195
H -2.268 0.547 1.447
H 0.339 -0.815 1.200
C -2.064 0.987 0.471
H 3.690 0.522 0.799
H 3.063 -0.910 -0.019
H -0.550 1.023 -1.047
C -0.736 -1.445 -1.664
C 0.644 -1.322 -0.924
H -2.164 2.068 0.524
H 1.416 -0.964 -1.605
H 0.966 -2.290 -0.542
C 2.839 -0.154 0.729
H 0.530 2.217 1.040
C -0.786 0.399 -0.177
H -0.991 -2.482 -1.877
N 1.654 0.596 0.350
H -2.887 0.822 -1.562
H -0.710 -0.900 -2.608
H -3.826 -0.175 -0.419
H 1.222 1.224 2.338
C -2.841 0.222 -0.653
C 0.498 -0.280 0.245
H 2.716 -0.655 1.703
H 2.261 2.303 1.385
C -1.635 -0.751 -0.660
C 1.402 1.636 1.332

Rotational constants (GHz): 2.271, 1.014, 0.746